Enthalpies of isomers (calculated, isolated molecules, 298.15 K)

C8H13F3 (±0.9 kJ/mol):

isomer,ΔH relative to the lowest isomer listed (kJ/mol)
CC(C)(C)C/C=C\C(F)(F)F,9
CC(C)(C)C/C=C/C(F)(F)F,0

C10H21N3 (±1 kJ/mol):

isomer,ΔH relative to the lowest isomer listed (kJ/mol)
C1CNC[C@@H](C[C@H]2CCNCN2)C1,4
C1CNC[C@@H](C[C@@H]2CCNCN2)C1,0

C8H5BrO2 (±2 kJ/mol):

isomer,ΔH relative to the lowest isomer listed (kJ/mol)
Brc1ccc(-c2ccco2)o1,112
Oc1ccc2cc(Br)oc2c1,21
Oc1cc2ccc(Br)cc2o1,2
O=C(Br)C(=O)c1ccccc1,0

C17H15NO (±3 kJ/mol):

isomer,ΔH relative to the lowest isomer listed (kJ/mol)
CC(=O)C#CN(Cc1ccccc1)c1ccccc1,197
NCc1cccc(C#Cc2ccc3c(c2)OCC3)c1,168
OCc1ccc2ccccc2c1Cc1cccnc1,0

C10H17NO2 (±1 kJ/mol):

isomer,ΔH relative to the lowest isomer listed (kJ/mol)
O/N=C/[C@@H]1CC[C@H]2CCCO[C@H]2C1,35
O/N=C/[C@@H]1CC[C@@H]2CCCO[C@@H]2C1,17
O/N=C\[C@@H]1CC[C@@H]2CCCO[C@H]2C1,7
O/N=C/[C@@H]1CC[C@H]2CCCO[C@@H]2C1,0

C8H9N3S (±2 kJ/mol):

isomer,ΔH relative to the lowest isomer listed (kJ/mol)
CN(CC#N)c1cncc(S)c1,93
CN(C)c1nccc2cnsc12,29
CN(C)c1nc2cnccc2s1,0

C4H7NO4S (±1.9 kJ/mol):

isomer,ΔH relative to the lowest isomer listed (kJ/mol)
CSN(OC(C)=O)C(=O)O,147
NC(=O)COC(=O)[C@@H](O)S,2
COC(=O)N(SC)C(=O)O,0

C12H21N3O4S (±1.3 kJ/mol):

isomer,ΔH relative to the lowest isomer listed (kJ/mol)
C=CC[C@@H]1C[C@@H](C(=O)N[C@@H]2CCON2)[C@@H](S(N)(=O)=O)C1,13
C=CC[C@@H]1C[C@@H](S(N)(=O)=O)[C@H](C(=O)N[C@H]2CCON2)C1,11
C=CC[C@@H]1C[C@@H](C(=O)N[C@H]2CCON2)[C@@H](S(N)(=O)=O)C1,4
C=CC[C@@H]1C[C@@H](S(N)(=O)=O)[C@H](C(=O)N[C@@H]2CCON2)C1,0